Computed enthalpies of isomers of C3H4ClFO (gas phase, 298.15 K, ±0.7 kJ/mol)

| isomer | relative enthalpy (kJ/mol) |
| --- | --- |
| F[C@H](Cl)[C@H]1CO1 | 0 |
| F[C@H](Cl)[C@@H]1CO1 | 2 |